# Vibrations, computed (gas phase, harmonic)

## N#COC[C@@H](OC(F)(F)F)[C@@H]1CCCNCC1, C10H15F3N2O2

Frequencies (harmonic, cm-1): 25, 38, 46, 59, 71, 99, 127, 161, 182, 191, 200, 244, 288, 294, 333, 349, 385, 416, 466, 470, 502, 533, 563, 576, 621, 627, 664, 694, 702, 764, 846, 857, 868, 890, 909, 930, 963, 987, 1033, 1054, 1062, 1077, 1095, 1108, 1138, 1157, 1162, 1181, 1201, 1229, 1239, 1267, 1271, 1279, 1299, 1321, 1328, 1340, 1354, 1370, 1383, 1395, 1398, 1406, 1411, 1421, 1428, 1478, 1494, 1497, 1502, 1512, 1513, 1516, 2305, 2990, 3012, 3027, 3033, 3038, 3042, 3058, 3065, 3069, 3080, 3085, 3089, 3106, 3146, 3549
Zero-point energy: 7.039 eV
Entropy at 298.15 K (vibrations below 60 cm^-1 counted as 60): 546.5 J/(mol K)
Rotational constants (GHz): 0.499, 0.333, 0.220

## C=C[C@@H](C#CC)N/C=C\c1ccc(Cl)cc1, C14H14ClN

Frequencies (harmonic, cm-1): 16, 18, 28, 45, 66, 87, 110, 131, 151, 185, 244, 261, 278, 316, 329, 360, 394, 407, 417, 463, 515, 547, 576, 611, 638, 642, 704, 718, 746, 771, 819, 827, 850, 865, 955, 958, 970, 975, 991, 1018, 1033, 1056, 1058, 1073, 1104, 1120, 1129, 1141, 1187, 1199, 1226, 1269, 1304, 1316, 1330, 1338, 1352, 1420, 1426, 1433, 1446, 1490, 1492, 1492, 1535, 1607, 1643, 1694, 1699, 2312, 3027, 3050, 3125, 3126, 3152, 3170, 3172, 3182, 3189, 3192, 3210, 3211, 3248, 3533
Zero-point energy: 6.541 eV
Entropy at 298.15 K (vibrations below 60 cm^-1 counted as 60): 550.0 J/(mol K)
Rotational constants (GHz): 0.740, 0.190, 0.184

## C1C[C@@H]2CCOC[C@@H]2C1, C8H14O

Frequencies (harmonic, cm-1): 100, 169, 186, 294, 321, 388, 416, 508, 602, 659, 685, 799, 804, 839, 878, 894, 909, 950, 969, 1010, 1038, 1048, 1060, 1067, 1095, 1154, 1167, 1196, 1225, 1241, 1247, 1275, 1294, 1303, 1323, 1328, 1334, 1348, 1364, 1379, 1395, 1406, 1423, 1483, 1494, 1499, 1502, 1510, 1524, 2972, 2978, 3024, 3034, 3036, 3047, 3057, 3067, 3083, 3085, 3092, 3098, 3106, 3116
Zero-point energy: 5.759 eV
Entropy at 298.15 K (vibrations below 60 cm^-1 counted as 60): 359.1 J/(mol K)
Rotational constants (GHz): 2.846, 1.502, 1.225

## C1C[C@@H]2CCOC[C@H]2C1, C8H14O

Frequencies (harmonic, cm-1): 49, 102, 154, 285, 313, 341, 429, 490, 528, 626, 671, 766, 801, 847, 899, 918, 921, 967, 974, 1008, 1030, 1059, 1090, 1098, 1137, 1142, 1165, 1202, 1214, 1236, 1268, 1273, 1287, 1318, 1321, 1329, 1334, 1346, 1359, 1380, 1398, 1403, 1416, 1491, 1495, 1501, 1511, 1518, 1522, 2989, 2996, 3005, 3018, 3033, 3040, 3042, 3066, 3080, 3087, 3090, 3099, 3113, 3116
Zero-point energy: 5.747 eV
Entropy at 298.15 K (vibrations below 60 cm^-1 counted as 60): 371.5 J/(mol K)
Rotational constants (GHz): 3.058, 1.397, 1.044